Geometry, computed (gas phase, Å, at the energy minimum):

**C=C/C(O)=C\C(=O)CCCO, C8H12O3**

23
C=C/C(O)=C\C(=O)CCCO
C 2.467 0.993 -3.133
C 1.627 0.764 -2.117
C 0.224 0.396 -2.293
O -0.330 0.567 -3.517
C -0.580 -0.108 -1.328
C -0.192 -0.406 0.052
O 0.950 -0.319 0.484
C -1.339 -0.863 0.934
C -0.940 -1.204 2.362
C -0.868 0.009 3.275
O -0.063 1.053 2.757
H 2.189 0.877 -4.173
H 3.491 1.275 -2.942
H 1.966 0.822 -1.096
H 0.265 1.090 -4.059
H -1.610 -0.296 -1.600
H -1.781 -1.730 0.436
H -2.106 -0.083 0.913
H 0.026 -1.711 2.350
H -1.663 -1.901 2.786
H -0.506 -0.302 4.260
H -1.866 0.430 3.409
H 0.640 0.648 2.239

Rotational constants (GHz): 2.435, 0.502, 0.451

**C=C/C(O)=C\C(=O)CS, C6H8O2S**

17
C=C/C(O)=C\C(=O)CS
C 0.001 2.238 2.386
C 0.292 1.348 1.431
C -0.695 0.412 0.910
O -1.909 0.526 1.500
C -0.478 -0.505 -0.063
C 0.780 -0.738 -0.775
O 1.812 -0.106 -0.627
C 0.744 -1.863 -1.793
S -0.253 -1.400 -3.236
H -0.987 2.303 2.816
H 0.759 2.916 2.749
H 1.274 1.280 0.993
H -2.511 -0.108 1.101
H -1.311 -1.132 -0.363
H 0.259 -2.748 -1.384
H 1.760 -2.105 -2.090
H 0.465 -0.317 -3.556

Rotational constants (GHz): 2.899, 0.657, 0.574

**C=C/C(O)=C/C(=O)C[S@](C)=O, C7H10O3S**

21
C=C/C(O)=C/C(=O)C[S@](C)=O
C 0.814 3.166 -2.239
C 0.873 1.865 -1.942
C -0.117 1.203 -1.101
O -1.094 1.971 -0.641
C -0.033 -0.131 -0.806
C -1.006 -0.750 0.047
O -1.954 -0.125 0.552
C -0.838 -2.205 0.383
S 0.588 -2.537 1.477
C 0.267 -1.244 2.681
O 1.816 -2.151 0.747
H 1.564 3.626 -2.865
H 0.015 3.784 -1.858
H 1.670 1.238 -2.316
H -1.667 1.382 -0.089
H 0.798 -0.711 -1.175
H -0.626 -2.806 -0.500
H -1.727 -2.575 0.892
H 0.379 -0.273 2.203
H -0.735 -1.364 3.089
H 1.013 -1.365 3.462

Rotational constants (GHz): 1.825, 0.517, 0.458